Calculated bond strengths (isolated molecules, 298.15 K, some bonds left out, ±0.019 eV)

CC1(CO)OCCO1

bond	radicals formed	bond dissociation enthalpy (eV)
O-H	CC1(C[O])OCCO1 + [H]	4.622
C-H	[CH2]C1(CO)OCCO1 + [H]	4.495
C-O	[CH2]C1(C)OCCO1 + [OH]	4.214
C-H	CC1(CO)O[CH]CO1 + [H]	4.149
C-H	CC1([CH]O)OCCO1 + [H]	4.125
C-C	[CH3] + OC[C]1OCCO1	3.821
C-C	C[C]1OCCO1 + [CH2]O	3.643

CC(=NO)B(O)O

bond	radicals formed	bond dissociation enthalpy (eV)
B-O	CC([B]O)=NO + [OH]	6.609
O-H	CC(=NO)B([O])O + [H]	5.096
C-B	C[C]=NO + O[B]O	4.841
C-H	[CH2]C(=NO)B(O)O + [H]	3.867
O-H	CC(=N[O])B(O)O + [H]	3.601
N-O	CC(=[N])B(O)O + [OH]	2.707

N#Cc1ncco1

bond	radicals formed	bond dissociation enthalpy (eV)
C-C	[C]#N + [c]1ncco1	5.787
C-H	N#Cc1nc[c]o1 + [H]	5.294
C-H	N#Cc1n[c]co1 + [H]	5.202